Calculated geometry and vibrations (isolated molecules, Å, at the energy minimum)

O=S(=O)(N[C@H]1NCCCS1)[C@@H]1NCCCO1, C8H17N3O3S2

Frequencies (harmonic, cm-1): 36, 37, 58, 72, 114, 125, 157, 210, 224, 256, 260, 271, 278, 322, 363, 372, 400, 436, 469, 493, 510, 523, 545, 605, 617, 642, 689, 746, 822, 823, 844, 857, 874, 893, 899, 916, 940, 948, 974, 998, 1040, 1062, 1070, 1090, 1112, 1135, 1143, 1157, 1189, 1195, 1206, 1226, 1240, 1250, 1264, 1293, 1298, 1312, 1353, 1362, 1366, 1376, 1383, 1389, 1391, 1407, 1413, 1467, 1480, 1489, 1493, 1496, 1500, 1508, 1509, 1512, 2992, 3036, 3043, 3043, 3047, 3048, 3053, 3086, 3094, 3107, 3108, 3110, 3116, 3125, 3486, 3502, 3567
Zero-point energy: 173.5 kcal/mol
Entropy at 298.15 K (vibrations below 60 cm^-1 counted as 60): 526.0 J/(mol K)
Rotational constants (GHz): 0.782, 0.263, 0.233

33
O=S(=O)(N[C@H]1NCCCS1)[C@@H]1NCCCO1 C8H17N3O3S2
O 0.541 2.827 -0.263
H -1.143 -0.221 -4.539
S 1.089 1.711 -0.954
C -2.138 0.767 -2.920
O -1.014 1.496 -2.435
H -0.347 -2.160 -3.234
H -2.791 0.513 -2.076
C -0.269 0.689 -1.560
N 0.290 -0.489 -2.156
H -0.139 -0.786 4.834
H 0.581 0.726 4.306
H -2.565 -1.080 -3.939
C 1.672 -1.000 3.687
C 1.264 0.586 1.469
H 2.294 -1.093 4.575
C -0.789 -1.311 -2.716
C -0.571 -0.302 2.774
N 0.124 -0.293 1.482
H 0.425 -1.229 1.234
H -1.370 -1.703 -1.878
H 1.495 -2.004 3.298
O 2.004 1.850 -2.039
H -1.196 -1.194 2.785
H -0.862 0.403 -0.685
C 0.361 -0.296 3.997
C -1.693 -0.497 -3.638
H 0.916 -0.191 -2.899
H 0.946 1.559 1.836
H -1.237 0.560 2.811
H -2.672 1.444 -3.580
N 1.841 0.781 0.161
S 2.658 -0.037 2.502
H 2.297 -0.027 -0.241

O=S(=O)(NC1O[C@H]2CCC[C@@H]2O1)c1nnn[nH]1, C7H11N5O4S

Frequencies (harmonic, cm-1): 35, 41, 58, 77, 116, 130, 159, 163, 218, 285, 305, 344, 361, 371, 412, 439, 508, 528, 568, 610, 625, 636, 647, 665, 732, 740, 755, 764, 855, 893, 941, 954, 963, 975, 992, 997, 1047, 1054, 1066, 1070, 1096, 1105, 1157, 1174, 1179, 1187, 1211, 1220, 1246, 1260, 1272, 1299, 1310, 1313, 1322, 1335, 1387, 1401, 1411, 1432, 1440, 1451, 1464, 1495, 1513, 1521, 1526, 3002, 3021, 3075, 3078, 3086, 3124, 3136, 3139, 3148, 3577, 3648
Zero-point energy: 134.2 kcal/mol
Entropy at 298.15 K (vibrations below 60 cm^-1 counted as 60): 504.6 J/(mol K)
Rotational constants (GHz): 0.711, 0.370, 0.282

28
O=S(=O)(NC1O[C@H]2CCC[C@@H]2O1)c1nnn[nH]1 C7H11N5O4S
C 1.307 -1.634 0.779
O -0.129 3.419 -1.594
H 1.112 -2.870 2.587
O 0.705 0.823 0.196
N 0.468 -0.804 -3.234
H -0.822 -1.745 3.431
N -0.582 -0.178 -2.636
O -0.965 0.911 1.791
C -0.684 -1.608 2.363
H 2.231 -1.281 1.235
N 1.435 0.024 -3.458
H 1.611 2.030 -3.017
H 1.547 -2.171 -0.134
O -2.321 2.541 -2.411
H -2.185 1.155 -0.213
C -0.357 1.603 0.718
S -1.095 2.381 -1.721
C 0.339 -0.498 0.586
H 0.058 2.562 1.013
H 0.055 -3.376 1.288
N 1.022 1.213 -3.004
H -1.627 -1.815 1.859
C -0.156 -0.251 1.970
N -1.431 1.828 -0.245
C -0.208 1.071 -2.505
C 0.472 -2.506 1.787
H -0.492 -0.838 -0.044
H 0.693 0.011 2.610

O=S(=O)(N[C@H]1O[C@H]2NCC[C@H]12)[C@@H]1C[C@@H]2CCNC[C@@H]2S1, C12H21N3O3S2

Frequencies (harmonic, cm-1): 23, 37, 38, 70, 89, 110, 140, 150, 164, 185, 190, 209, 268, 284, 307, 310, 331, 366, 392, 418, 463, 488, 499, 516, 532, 551, 589, 602, 612, 619, 662, 704, 709, 728, 790, 794, 812, 822, 842, 864, 882, 888, 910, 916, 932, 945, 962, 980, 1001, 1005, 1022, 1045, 1047, 1086, 1107, 1112, 1119, 1128, 1168, 1174, 1187, 1189, 1191, 1202, 1214, 1221, 1224, 1236, 1260, 1273, 1280, 1290, 1291, 1316, 1321, 1326, 1334, 1349, 1349, 1360, 1375, 1377, 1404, 1408, 1414, 1416, 1456, 1462, 1482, 1484, 1489, 1498, 1499, 1506, 1508, 1525, 2976, 3018, 3019, 3022, 3024, 3038, 3042, 3054, 3064, 3077, 3085, 3091, 3092, 3104, 3110, 3112, 3113, 3142, 3506, 3550, 3572
Zero-point energy: 217.6 kcal/mol
Entropy at 298.15 K (vibrations below 60 cm^-1 counted as 60): 574.8 J/(mol K)
Rotational constants (GHz): 0.758, 0.139, 0.134

41
O=S(=O)(N[C@H]1O[C@H]2NCC[C@H]12)[C@@H]1C[C@@H]2CCNC[C@@H]2S1 C12H21N3O3S2
C 1.005 0.488 0.244
C -0.100 0.670 1.305
S 2.431 1.511 0.713
C -1.213 -2.673 -2.348
H 2.037 1.005 3.016
N -1.466 -4.534 -1.040
O -0.077 -2.351 -0.631
C -0.173 -1.626 -1.928
C -0.242 3.199 1.614
H -1.991 -5.765 -2.731
H -3.243 -4.638 -2.212
O -0.240 2.114 -1.442
H 1.304 -0.557 0.169
C -0.494 -3.542 -1.380
H 0.038 4.367 3.412
N 1.823 4.359 2.368
H -2.109 -2.360 -1.803
H -0.831 -4.054 -3.986
H -2.458 -3.351 -4.050
H -1.044 -5.396 -0.727
C 1.757 1.842 2.373
H 0.431 -3.975 -1.783
H 3.416 3.128 2.899
H 0.784 -1.657 -2.444
H -0.136 -0.244 1.898
C 0.238 1.869 2.193
N -0.594 -0.279 -1.814
O 1.632 0.686 -2.263
C 0.364 4.377 2.367
H -0.223 1.732 3.177
C -2.172 -4.756 -2.365
S 0.498 0.894 -1.425
H 2.071 3.150 4.025
H -1.334 3.233 1.661
C -1.659 -3.675 -3.389
H 0.031 3.268 0.562
H 2.154 4.427 1.412
H -1.078 0.795 0.837
H -1.496 -0.136 -1.380
H 0.029 5.318 1.934
C 2.328 3.135 2.961